**Bond strengths, calculated (isolated molecules, 298.15 K, machine-learned potential, ±0.5 kcal/mol)**

CSCSCCCO:

bond,radicals formed,bond dissociation enthalpy (kcal/mol)
C-S,[CH3] + OCCCSC[S],73.7
C-S,C[S] + [CH2]SCCCO,68.3
C-S,[CH2]SC + OCCC[S],68.3
C-S,CSC[S] + [CH2]CCO,76.4
C-C,[CH2]SCSC + [CH2]CO,84.9
C-C,[CH2]CSCSC + [CH2]O,87.2
C-O,[CH2]CCSCSC + [OH],96.0
C-H,[CH2]SCSCCCO + [H],96.6
C-H,CS[CH]SCCCO + [H],91.3
C-H,CSCS[CH]CCO + [H],93.0
C-H,CSCSC[CH]CO + [H],99.2
C-H,CSCSCC[CH]O + [H],95.5
O-H,CSCSCCC[O] + [H],106.3

CCCC[N+](C)(C)[O-]:

bond,radicals formed,bond dissociation enthalpy (kcal/mol)
C-C,[CH3] + [CH2]CC[N+](C)(C)[O-],89.2
C-C,[CH2]C + [CH2]C[N+](C)(C)[O-],88.3
C-C,[CH2]CC + [CH2][N+](C)(C)[O-],90.1
C-H,[CH2]CCC[N+](C)(C)[O-] + [H],101.3
C-H,C[CH]CC[N+](C)(C)[O-] + [H],98.5
C-H,CC[CH]C[N+](C)(C)[O-] + [H],98.1
C-H,CCC[CH][N+](C)(C)[O-] + [H],100.1
C-H,[CH2][N+](C)([O-])CCCC + [H],101.6